**Calculated conformers (gas phase, atoms numbered as in the SMILES, hydrogens last, from a machine-learned potential, ±0.1 kcal/mol)**

COCc1cc([Si](C)(C)C)n[nH]1:

conformer: shape | ΔE (kcal/mol)
- 1: C1-O2-C3-C4 70°; O2-C3-C4-C5 -140°; C5-C6-Si7-C8 -58° | 0.00
- 2: C1-O2-C3-C4 -179°; O2-C3-C4-C5 -160°; C5-C6-Si7-C8 13° | 0.21
- 3: C1-O2-C3-C4 -177°; O2-C3-C4-C5 -164°; C5-C6-Si7-C8 74° | 0.37
- 4: C1-O2-C3-C4 180°; O2-C3-C4-C5 180°; C5-C6-Si7-C8 180° | 0.43
- 5: C1-O2-C3-C4 -63°; O2-C3-C4-C5 -66°; C5-C6-Si7-C8 -8° | 1.32

COCc1cc[nH]n1:

- 1: C1-O2-C3-C4 -68°; O2-C3-C4-C5 -60° | 0.00
- 2: C1-O2-C3-C4 -180°; O2-C3-C4-C5 1° | 0.98
- 3: C1-O2-C3-C4 67°; O2-C3-C4-C5 -95° | 1.53

16
COCc1cc[nH]n1 conformer 1, 0.00 kcal/mol
C 2.2790 0.4964 0.2769
O 1.8378 -0.8439 0.3186
C 0.8205 -1.0983 -0.6312
C -0.4584 -0.3956 -0.3079
C -1.2572 -0.5306 0.8487
C -2.2999 0.3435 0.6575
N -2.0885 0.9308 -0.5421
N -0.9692 0.5005 -1.1482
H 1.4656 1.1950 0.4873
H 3.0479 0.6005 1.0368
H 2.7010 0.7379 -0.7033
H 1.1389 -0.7976 -1.6342
H 0.6750 -2.1768 -0.6180
H -1.0829 -1.1695 1.6951
H -3.1546 0.5876 1.2626
H -2.6551 1.6201 -0.9983

16
COCc1cc[nH]n1 conformer 2, 0.98 kcal/mol
C -0.8564 -1.1405 2.5231
O -0.2114 -0.3667 1.5396
C -0.6562 -0.7127 0.2491
C 0.0629 0.1385 -0.7437
C 1.0426 1.1202 -0.4977
C 1.3700 1.5985 -1.7461
N 0.6105 0.9144 -2.6283
N -0.1981 0.0150 -2.0406
H -0.6514 -2.2064 2.3837
H -0.4713 -0.8254 3.4881
H -1.9396 -0.9867 2.4990
H -0.4588 -1.7723 0.0493
H -1.7379 -0.5572 0.1630
H 1.4374 1.4227 0.4535
H 2.0651 2.3538 -2.0664
H 0.5926 1.0049 -3.6259

16
COCc1cc[nH]n1 conformer 3, 1.53 kcal/mol
C -1.0403 -0.7503 1.9524
O 0.1424 -1.4071 1.5590
C 0.2783 -1.4920 0.1526
C 0.4790 -0.1683 -0.5144
C -0.4841 0.6789 -1.1055
C 0.2262 1.7734 -1.5403
N 1.5149 1.5396 -1.2074
N 1.6972 0.3651 -0.5864
H -1.9237 -1.2502 1.5395
H -1.0813 -0.7931 3.0368
H -1.0482 0.2951 1.6346
H 1.1497 -2.1174 -0.0223
H -0.6038 -1.9828 -0.2748
H -1.5417 0.5093 -1.1993
H -0.0739 2.6731 -2.0465
H 2.3092 2.1269 -1.3778